## Bonds broken and formed, computed (gas phase, 298.15 K, bond dissociation enthalpies in kJ/mol, ±2 kJ/mol)

C#CC#CC(O)c1nnc(NN)o1 + hydrogen bromide (Br) → NNc1nnc(Br)o1 + C#CC#CCO
Broken: C-C in C#CC#CC(O)c1nnc(NN)o1 383, Br-H in hydrogen bromide (Br) 365
Formed: C-Br in NNc1nnc(Br)o1 355, C-H in C#CC#CCO 337
ΔH = 748 - 692 = 56 kJ/mol